# Calculated reaction enthalpies from bond strengths (gas phase, 298.15 K, bond dissociation enthalpies in kJ/mol, machine-learned potential, ±3 kJ/mol)

CC(=O)c1cc2ccc(C3CC3)cc2o1 + Cl (hydrogen chloride) → CC(=O)c1cc2ccc(C3(Cl)CC3)cc2o1 + [H][H] (hydrogen)
Broken: C-H in CC(=O)c1cc2ccc(C3CC3)cc2o1 402, Cl-H in Cl (hydrogen chloride) 431
Formed: C-Cl in CC(=O)c1cc2ccc(C3(Cl)CC3)cc2o1 331, H-H in [H][H] (hydrogen) 435
ΔH = 833 - 766 = 67 kJ/mol

CC(=O)c1cc2ccc(C=O)cc2o1 + O (water) → CC(=O)O (acetic acid) + O=Cc1ccc2ccoc2c1
Broken: C-C in CC(=O)c1cc2ccc(C=O)cc2o1 441, O-H in O (water) 496
Formed: C-O in CC(=O)O (acetic acid) 457, C-H in O=Cc1ccc2ccoc2c1 500
ΔH = 937 - 957 = -20 kJ/mol

CC(=O)c1ccc2cc(F)oc2c1 + ClCl (chlorine) → Cl (hydrogen chloride) + CC(=O)c1cc(Cl)c2cc(F)oc2c1
Broken: H-C in CC(=O)c1ccc2cc(F)oc2c1 476, Cl-Cl in ClCl (chlorine) 242
Formed: H-Cl in Cl (hydrogen chloride) 431, C-Cl in CC(=O)c1cc(Cl)c2cc(F)oc2c1 408
ΔH = 718 - 839 = -121 kJ/mol